**Tautomers, computed (gas phase, 298.15 K, machine-learned potential, ±3 kJ/mol)**

| tautomer A | tautomer B | ΔH (A to B) (kJ/mol) | ΔG (A to B) (kJ/mol) |
| --- | --- | --- | --- |
| C=C(O)c1cccc(S(=O)(=O)OC)c1 | COS(=O)(=O)c1cccc(C(C)=O)c1 | -49.2 | -50.6 |
| COS(=O)(=O)c1cccc(C=C(O)O)c1 | COS(=O)(=O)c1cccc(CC(=O)O)c1 | -91.0 | -90.1 |
| COS(=O)(=O)c1cccc(C=C(C)O)c1 | COS(=O)(=O)c1cccc(CC(C)=O)c1 | -33.7 | -33.6 |
| C=C(O)Cc1cccc(S(=O)(=O)OC)c1 | COS(=O)(=O)c1cccc(CC(C)=O)c1 | -52.1 | -52.4 |
| C=C(O)Oc1cccc(S(=O)(=O)OC)c1 | COS(=O)(=O)c1cccc(OC(C)=O)c1 | -114.3 | -114.3 |
| COS(=O)(=O)C1=CC=CC(=S)C1 | COS(=O)(=O)c1cccc(S)c1 | -105.0 | -103.0 |
| O=S(=O)(OC=CO)c1ccccc1 | O=CCOS(=O)(=O)c1ccccc1 | -25.1 | -26.9 |